Geometry, calculated (gas phase, Å, at the energy minimum)

C=C(C)[C@@H]1NC(=O)[C@H]1Oc1ccccc1, C12H13NO2

Rotational constants (GHz): 1.174, 0.348, 0.295

28
C12H13NO2
C 1.6059 0.2805 0.7676
C -1.5004 -1.3919 -0.4306
H 1.8917 3.0995 2.5972
C -3.5003 -0.6535 -1.6974
H 4.2642 2.8118 1.9549
H -0.4809 -0.3217 -2.7561
C 3.8923 1.0090 0.8429
H 3.2061 -0.7502 -0.2017
H 0.1969 1.4581 1.8908
O 0.7269 -0.6694 0.3056
H -3.0468 -1.9943 1.1054
C -1.3413 -0.9774 -2.9054
C 2.1890 2.2654 1.9776
H -0.9128 -2.2992 -0.5858
C -1.5015 -0.5319 1.4950
H -0.9472 -1.9736 -3.1127
C 3.5208 2.1018 1.6228
C 1.2204 1.3542 1.5611
C -0.6206 -0.2990 0.2356
N -2.2782 -1.4180 0.8067
H 4.9272 0.8674 0.5653
H -0.7442 0.6942 -0.2020
C 2.9391 0.0991 0.4104
C -2.2115 -0.9926 -1.6852
H -4.0937 -0.6609 -0.7944
O -1.5231 -0.1202 2.6241
H -1.8919 -0.6333 -3.7770
H -3.9861 -0.3539 -2.6152

C=COC/C=C/C(F)F, C6H8F2O

Rotational constants (GHz): 5.336, 0.581, 0.538

17
C6H8F2O
H 0.5430 0.6448 1.5591
H -2.3170 -1.5462 1.6557
H 0.3717 -1.0695 3.1059
F 0.3143 0.4021 -3.9118
O -0.8609 -0.5777 0.6784
C -1.3029 -1.2024 1.7966
C -0.6405 -1.3989 2.9371
C 0.8065 0.5803 -0.5540
C 0.3898 1.2982 -2.8868
C 0.0035 0.6352 -1.6106
H 1.7913 1.0270 -0.6013
C 0.4561 -0.0745 0.7377
H 1.1575 -0.8903 0.9432
H -0.9848 0.1986 -1.5872
F 1.6684 1.7527 -2.8485
H -1.1449 -1.9191 3.7348
H -0.2511 2.1399 -3.1482

[N-]=[N+]=Nc1ccc(C(=O)O)cc1, C7H5N3O2

Rotational constants (GHz): 3.203, 0.454, 0.397

17
C7H5N3O2
H -2.4418 0.0229 -0.2602
C 0.8466 0.8344 -0.1326
H -2.5820 3.2536 -1.1410
N 0.9488 -2.7605 0.8347
C -1.0281 2.3182 -0.7279
C 0.5097 -1.4711 0.4475
H -1.5075 -2.1772 0.4263
C -1.3790 -0.0976 -0.1161
N 3.2613 -3.1279 1.1695
C 1.3695 -0.3903 0.2497
C -0.8640 -1.3250 0.2658
H 2.4359 -0.5025 0.3922
O -2.3695 2.3514 -0.8728
N 2.1694 -2.8880 0.9940
O -0.3353 3.2858 -0.9194
C -0.5258 0.9879 -0.3179
H 1.4918 1.6859 -0.2920

CC(C)c1cc(CN)cc2cccc(CCO)c12, C16H21NO

Rotational constants (GHz): 0.564, 0.329, 0.244

39
C16H21NO
C -0.6857 -0.0639 -1.6119
H 0.3392 -3.9603 0.9179
H 2.9154 2.5319 1.8951
H -1.1937 -2.9497 -3.3621
H 1.5809 -0.9715 3.6957
H -1.0536 0.6264 -2.3552
C 0.9478 -2.5914 2.4378
H 0.4545 2.2849 0.3530
C -1.6166 2.0659 0.8672
C 0.1130 -1.9214 0.2716
H -2.5436 1.7659 0.3771
H -3.2003 -1.6145 -2.9762
H -0.7123 3.8001 -1.0447
H -2.7927 -1.4999 -4.5469
H 0.5595 1.9375 2.1920
H -1.5021 1.4525 1.7599
C -1.1999 -1.8557 -3.3104
H -0.4938 -1.4937 -4.0605
C -0.7286 -1.4353 -1.9466
C 1.1402 -1.2336 2.7430
C 1.3045 1.1561 2.3040
H -0.4216 -3.4049 -1.1962
C -0.6901 2.7519 -1.3427
C 0.4646 -2.9249 1.2057
C 0.8223 -0.2099 1.8697
O 3.6578 0.6659 1.8691
H 1.5443 1.1044 3.3662
H -1.7144 3.1088 1.1717
N -2.4997 -1.2539 -3.6111
C 0.2324 -0.5318 0.5922
C -0.2527 0.4104 -0.3951
H 0.0978 2.6271 -2.0847
H -1.6466 2.5276 -1.8145
C -0.3623 -2.3414 -0.9964
H 1.2093 -3.3518 3.1596
H 2.4157 1.5809 0.4911
C -0.4467 1.8906 -0.1066
C 2.5885 1.5452 1.5709
H 3.3693 -0.2246 1.6512

C=C[C@@H]1CCC[C@H](C(C)(C)C)O1, C11H20O

Rotational constants (GHz): 1.338, 0.707, 0.534

32
C11H20O
C 0.1587 0.1831 -2.5623
H 2.8227 -2.1470 2.0260
C 1.4496 -0.6783 1.1696
H 0.5770 -0.8049 -2.3827
C -0.8065 0.5815 -1.4457
H -2.4395 -0.5019 -2.3423
H -1.6529 0.4024 1.2459
H -2.6898 -0.1587 -0.6343
C -0.8106 1.0811 1.0991
C 1.7786 -3.0563 0.4512
C -1.9404 -0.4392 -1.3743
H -0.4856 1.3008 3.2279
C -1.3757 1.9638 -1.7603
H -2.1460 2.2596 -1.0489
H -0.5913 2.7233 -1.7532
H 0.8084 1.3496 -0.2721
H -1.2097 2.0835 0.9446
C 0.0871 1.0580 2.3325
H 1.4739 -0.3088 3.2916
H 2.2386 0.0665 0.9763
H -0.3600 0.1738 -3.5218
H 0.9839 0.8946 -2.6315
H -1.8261 1.9585 -2.7534
H -1.5574 -1.4260 -1.1199
H 1.0402 -2.9540 -0.3299
H 2.2695 -4.0111 0.5707
C 0.7516 -0.3047 2.4732
O 0.5330 -0.6521 0.0939
C 2.0798 -2.0314 1.2446
H 0.0028 -1.0718 2.6843
C -0.0227 0.6397 -0.1274
H 0.8592 1.8263 2.2289